**Computed electron affinities of radicals (isolated molecules, 298.15 K, ±0.5 kcal/mol)**

{"radical": "SC1CC[N]C2CC12", "anion": "SC1CC[N-]C2CC12", "electron_affinity_kcal_per_mol": 22.1}
{"radical": "SC1C[N]CCCO1", "anion": "SC1C[N-]CCCO1", "electron_affinity_kcal_per_mol": 28.8}
{"radical": "[S]C1CCNC2CC12", "anion": "[S-]C1CCNC2CC12", "electron_affinity_kcal_per_mol": 50.3}
{"radical": "[S]C1CCCNC1", "anion": "[S-]C1CCCNC1", "electron_affinity_kcal_per_mol": 51.9}
{"radical": "[S]C1CNCCCO1", "anion": "[S-]C1CNCCCO1", "electron_affinity_kcal_per_mol": 53.0}
{"radical": "[S]c1c[nH]nn1", "anion": "[S-]c1c[nH]nn1", "electron_affinity_kcal_per_mol": 54.5}
{"radical": "[S]C1Cc2n[nH]nc21", "anion": "[S-]C1Cc2n[nH]nc21", "electron_affinity_kcal_per_mol": 58.2}
{"radical": "[S]C1CCSO1", "anion": "[S-]C1CCSO1", "electron_affinity_kcal_per_mol": 58.3}
{"radical": "[S]COc1c[nH]nn1", "anion": "[S-]COc1c[nH]nn1", "electron_affinity_kcal_per_mol": 60.5}
{"radical": "[S]CSc1nnsn1", "anion": "[S-]CSc1nnsn1", "electron_affinity_kcal_per_mol": 64.5}
{"radical": "SCOC1=C[N]N=N1", "anion": "SCOc1c[n-]nn1", "electron_affinity_kcal_per_mol": 74.5}
{"radical": "SC1CC2=N[N]N=C21", "anion": "SC1Cc2n[n-]nc21", "electron_affinity_kcal_per_mol": 81.5}